Calculated bond lengths and angles of CN(c1cc2ccccc2cn1)c1[nH]nc2ccccc12 (gas phase, atoms numbered as in the SMILES, hydrogens last)

bond,length (Å)
C1-N2,1.450
N2-C3,1.387
C3:C4,1.385
C4:C5,1.408
C5:C6,1.420
C6:C7,1.370
C7:C8,1.417
C8:C9,1.369
C9:C10,1.415
C10:C11,1.410
C11:N12,1.313
N2-C13,1.394
C13:N14,1.348
N14:N15,1.346
N15:C16,1.340
C16:C17,1.417
C17:C18,1.367
C18:C19,1.426
C19:C20,1.369
C20:C21,1.420
N12:C3,1.361
C21:C13,1.403
C10:C5,1.414
C21:C16,1.428

angle,value (degrees)
C1-N2-C3,118.5
C1-N2-C13,117.1
C3-N2-C13,123.8
N2-C3-C4,121.5
N2-C3-N12,116.4
C4-C3-N12,122.1
C3-C4-C5,119.4
C4-C5-C6,123.1
C4-C5-C10,118.5
C6-C5-C10,118.5
C5-C6-C7,120.2
C6-C7-C8,121.1
C7-C8-C9,119.9
C8-C9-C10,120.0